Calculated conformers (gas phase, atoms numbered as in the SMILES, hydrogens last, machine-learned potential, ±0.4 kJ/mol)

NC(=O)c1ccncc1C=O

conformer: shape, relative energy (kJ/mol)
1: H12-N1-C2-O3 -1°; N1-C2-C4-C5 179°; C8-C9-C10-O11 -180°; hydrogen bond N1-H···O11 1.74 Å, 0.00
2: H12-N1-C2-O3 -167°; N1-C2-C4-C5 41°; C8-C9-C10-O11 11°, 6.46
3: H12-N1-C2-O3 -164°; N1-C2-C4-C5 -129°; C8-C9-C10-O11 17°, 10.66

CC(=O)[C@]12[C@H](S)CC[C@@H]1OCN2C

1: C1-C2-C4-C5 -158°; C4-C5-S6-H18 -65°, 0.00
2: C1-C2-C4-C5 -115°; C4-C5-S6-H18 75°, 8.24
3: C1-C2-C4-C5 -103°; C4-C5-S6-H18 -173°, 10.80
4: C1-C2-C4-C5 118°; C4-C5-S6-H18 -49°, 15.51